# Conformers, calculated (gas phase, atoms numbered as in the SMILES, hydrogens last, machine-learned potential, ±0.4 kJ/mol)

## CO[C@@H]1CC[C@@H](Cl)C[C@H](NC(C)=O)C1

conformer,shape,relative energy (kJ/mol)
1,C1-O2-C3-C4 -165°; C8-C9-N10-C11 162°; C9-N10-C11-C12 -179°,0.0
2,C1-O2-C3-C4 -159°; C8-C9-N10-C11 76°; C9-N10-C11-C12 -178°,0.8
3,C1-O2-C3-C4 -80°; C8-C9-N10-C11 75°; C9-N10-C11-C12 180°,1.8
4,C1-O2-C3-C4 -78°; C8-C9-N10-C11 152°; C9-N10-C11-C12 177°,6.3
5,C1-O2-C3-C4 -80°; C8-C9-N10-C11 83°; C9-N10-C11-C12 12°,9.4

## C#CC/C=C/N(C)CS

conformer,shape,relative energy (kJ/mol)
1,C2-C3-C4-C5 -7°; C4-C5-N6-C7 -7°; C5-N6-C8-S9 75°; N6-C8-S9-H20 -66°,0.0
2,C2-C3-C4-C5 -124°; C4-C5-N6-C7 -6°; C5-N6-C8-S9 76°; N6-C8-S9-H20 -64°,2.7
3,C2-C3-C4-C5 -5°; C4-C5-N6-C7 -154°; C5-N6-C8-S9 -75°; N6-C8-S9-H20 62°,2.8
4,C2-C3-C4-C5 117°; C4-C5-N6-C7 -6°; C5-N6-C8-S9 77°; N6-C8-S9-H20 -65°,3.0
5,C2-C3-C4-C5 -117°; C4-C5-N6-C7 153°; C5-N6-C8-S9 75°; N6-C8-S9-H20 -64°,5.0

## C#CC/C=C\N(C)CS

conformer,shape,relative energy (kJ/mol)
1,C2-C3-C4-C5 96°; C4-C5-N6-C7 169°; C5-N6-C8-S9 -62°; N6-C8-S9-H20 79°,0.0
2,C2-C3-C4-C5 -70°; C4-C5-N6-C7 -165°; C5-N6-C8-S9 -72°; N6-C8-S9-H20 56°,3.7
3,C2-C3-C4-C5 -92°; C4-C5-N6-C7 1°; C5-N6-C8-S9 80°; N6-C8-S9-H20 -66°,3.7
4,C2-C3-C4-C5 72°; C4-C5-N6-C7 163°; C5-N6-C8-S9 73°; N6-C8-S9-H20 -55°,3.7
5,C2-C3-C4-C5 164°; C4-C5-N6-C7 177°; C5-N6-C8-S9 64°; N6-C8-S9-H20 -64°,5.5

## C(/Cc1ccccc1)=C(/c1ccco1)C1CC1

conformer,shape,relative energy (kJ/mol)
1,C9-C1-C2-C3 112°; C1-C2-C3-C4 110°; C1-C9-C10-C11 166°; C1-C9-C15-C16 -27°,0.0
2,C9-C1-C2-C3 108°; C1-C2-C3-C4 -50°; C1-C9-C10-C11 166°; C1-C9-C15-C16 -26°,0.1
3,C9-C1-C2-C3 99°; C1-C2-C3-C4 160°; C1-C9-C10-C11 -29°; C1-C9-C15-C16 -23°,1.5
4,C9-C1-C2-C3 135°; C1-C2-C3-C4 -62°; C1-C9-C10-C11 35°; C1-C9-C15-C16 -102°,4.4
5,C9-C1-C2-C3 -148°; C1-C2-C3-C4 -104°; C1-C9-C10-C11 -28°; C1-C9-C15-C16 28°,4.5

## C(/Cc1ccccc1)=C(\c1ccco1)C1CC1

conformer,shape,relative energy (kJ/mol)
1,C9-C1-C2-C3 -114°; C1-C2-C3-C4 26°; C1-C9-C10-C11 179°; C1-C9-C15-C16 47°,0.0
2,C9-C1-C2-C3 -111°; C1-C2-C3-C4 -163°; C1-C9-C10-C11 180°; C1-C9-C15-C16 47°,0.1
3,C9-C1-C2-C3 121°; C1-C2-C3-C4 112°; C1-C9-C10-C11 177°; C1-C9-C15-C16 122°,2.2

## CCc1oc(CNc2ccsn2)nc1Br

conformer,shape,relative energy (kJ/mol)
1,C1-C2-C3-O4 66°; O4-C5-C6-N7 170°; C5-C6-N7-C8 163°; C6-N7-C8-C9 -168°,0.0
2,C1-C2-C3-O4 -67°; O4-C5-C6-N7 147°; C5-C6-N7-C8 -65°; C6-N7-C8-C9 165°,0.4
3,C1-C2-C3-O4 65°; O4-C5-C6-N7 154°; C5-C6-N7-C8 -68°; C6-N7-C8-C9 166°,0.7
4,C1-C2-C3-O4 68°; O4-C5-C6-N7 154°; C5-C6-N7-C8 -66°; C6-N7-C8-C9 164°,0.7
5,C1-C2-C3-O4 -64°; O4-C5-C6-N7 49°; C5-C6-N7-C8 52°; C6-N7-C8-C9 26°,4.8